## Computed tautomeric equilibria (gas phase, 298.15 K, machine-learned potential, ±0.3 kcal/mol)

{"tautomer_a": "CCNC=CC=O", "tautomer_b": "CCN=CCC=O", "delta_h_a_to_b_kcal_per_mol": 8.7, "delta_g_a_to_b_kcal_per_mol": 7.9}
{"tautomer_a": "CCN=CC=CO", "tautomer_b": "CCN=CCC=O", "delta_h_a_to_b_kcal_per_mol": 4.7, "delta_g_a_to_b_kcal_per_mol": 3.5}